# Bond strengths, computed (gas phase, 298.15 K, some bonds left out, ±0.5 kcal/mol)

## CCOC1(Cl)CS1

bond,radicals formed,bond dissociation enthalpy (kcal/mol)
C-C,methyl radical ([CH3]) + [CH2]OC1(Cl)CS1,91.1
C-O,CC[O] + Cl[C]1CS1,89.7
C-Cl,CCO[C]1CS1 + chlorine atom ([Cl]),82.3
C-H,[CH2]COC1(Cl)CS1 + hydrogen atom ([H]),103.0
C-H,C[CH]OC1(Cl)CS1 + hydrogen atom ([H]),98.0
C-H,CCOC1(Cl)[CH]S1 + hydrogen atom ([H]),99.6

## CCOC1(N)CCCN1

bond,radicals formed,bond dissociation enthalpy (kcal/mol)
C-C,methyl radical ([CH3]) + [CH2]OC1(N)CCCN1,86.6
C-O,ethyl radical ([CH2]C) + NC1([O])CCCN1,82.2
C-O,CC[O] + N[C]1CCCN1,87.4
C-N,CCO[C]1CCCN1 + amino radical ([NH2]),88.3
C-H,[CH2]COC1(N)CCCN1 + hydrogen atom ([H]),102.3
C-H,C[CH]OC1(N)CCCN1 + hydrogen atom ([H]),94.4
N-H,CCOC1([NH])CCCN1 + hydrogen atom ([H]),103.3
C-H,CCOC1(N)[CH]CCN1 + hydrogen atom ([H]),98.9
C-H,CCOC1(N)C[CH]CN1 + hydrogen atom ([H]),97.7
C-H,CCOC1(N)CC[CH]N1 + hydrogen atom ([H]),91.8
N-H,CCOC1(N)CCC[N]1 + hydrogen atom ([H]),95.5

## CCOC1(NC(=O)c2cccnn2)CC1

bond,radicals formed,bond dissociation enthalpy (kcal/mol)
C-C,methyl radical ([CH3]) + [CH2]OC1(NC(=O)c2cccnn2)CC1,88.4
C-O,CC[O] + O=C(N[C]1CC1)c1cccnn1,92.3
C-N,CCO[C]1CC1 + [NH]C(=O)c1cccnn1,108.3
C-N,CCOC1([NH])CC1 + O=[C]c1cccnn1,99.0
C-C,CCOC1(N[C]=O)CC1 + [c]1cccnn1,101.2
C-H,[CH2]COC1(NC(=O)c2cccnn2)CC1 + hydrogen atom ([H]),102.6
C-H,C[CH]OC1(NC(=O)c2cccnn2)CC1 + hydrogen atom ([H]),96.0
N-H,CCOC1([N]C(=O)c2cccnn2)CC1 + hydrogen atom ([H]),107.8
C-H,CCOC1(NC(=O)c2[c]ccnn2)CC1 + hydrogen atom ([H]),114.4
C-H,CCOC1(NC(=O)c2c[c]cnn2)CC1 + hydrogen atom ([H]),111.9
C-H,CCOC1(NC(=O)c2cc[c]nn2)CC1 + hydrogen atom ([H]),109.5
C-H,CCOC1(NC(=O)c2cccnn2)[CH]C1 + hydrogen atom ([H]),109.8

## CCOC1(NCc2cccc(C=NO)c2B(O)O)CC(CC)C1

bond,radicals formed,bond dissociation enthalpy (kcal/mol)
C-C,methyl radical ([CH3]) + [CH2]OC1(NCc2cccc(C=NO)c2B(O)O)CC(CC)C1,87.1
C-O,ethyl radical ([CH2]C) + CCC1CC([O])(NCc2cccc(C=NO)c2B(O)O)C1,84.7
C-O,CC[O] + CCC1C[C](NCc2cccc(C=NO)c2B(O)O)C1,88.0
C-N,CCO[C]1CC(CC)C1 + [NH]Cc1cccc(C=NO)c1B(O)O,88.4
C-N,CCOC1([NH])CC(CC)C1 + [CH2]c1cccc(C=NO)c1B(O)O,74.2
C-C,[CH2]NC1(OCC)CC(CC)C1 + ON=Cc1ccc[c]c1B(O)O,96.9
C-C,CCOC1(NCc2ccc[c]c2B(O)O)CC(CC)C1 + [CH]=NO,108.2
N-O,CCOC1(NCc2cccc(C=[N])c2B(O)O)CC(CC)C1 + hydroxyl radical ([OH]),62.8
C-B,CCOC1(NCc2[c]c(C=NO)ccc2)CC(CC)C1 + O[B]O,117.4
C-C,CCOC1(NCc2cccc(C=NO)c2B(O)O)C[CH]C1 + ethyl radical ([CH2]C),90.8
C-C,[CH2]C1CC(NCc2cccc(C=NO)c2B(O)O)(OCC)C1 + methyl radical ([CH3]),88.8
C-H,[CH2]COC1(NCc2cccc(C=NO)c2B(O)O)CC(CC)C1 + hydrogen atom ([H]),102.5
C-H,C[CH]OC1(NCc2cccc(C=NO)c2B(O)O)CC(CC)C1 + hydrogen atom ([H]),94.8
N-H,CCOC1([N]Cc2cccc(C=NO)c2B(O)O)CC(CC)C1 + hydrogen atom ([H]),98.2
C-H,CCOC1(N[CH]c2cccc(C=NO)c2B(O)O)CC(CC)C1 + hydrogen atom ([H]),81.6
C-H,CCOC1(NCc2[c]ccc(C=NO)c2B(O)O)CC(CC)C1 + hydrogen atom ([H]),112.7
C-H,CCOC1(NCc2c[c]cc(C=NO)c2B(O)O)CC(CC)C1 + hydrogen atom ([H]),112.7
C-H,CCOC1(NCc2cc[c]c(C=NO)c2B(O)O)CC(CC)C1 + hydrogen atom ([H]),113.0
C-H,CCOC1(NCc2cccc([C]=NO)c2B(O)O)CC(CC)C1 + hydrogen atom ([H]),102.5
O-H,CCOC1(NCc2cccc(C=N[O])c2B(O)O)CC(CC)C1 + hydrogen atom ([H]),84.5
O-H,CCOC1(NCc2cccc(C=NO)c2B([O])O)CC(CC)C1 + hydrogen atom ([H]),113.5
C-H,CCOC1(NCc2cccc(C=NO)c2B(O)O)[CH]C(CC)C1 + hydrogen atom ([H]),103.1
C-H,CCOC1(NCc2cccc(C=NO)c2B(O)O)C[C](CC)C1 + hydrogen atom ([H]),99.4
C-H,C[CH]C1CC(NCc2cccc(C=NO)c2B(O)O)(OCC)C1 + hydrogen atom ([H]),98.8
C-H,[CH2]CC1CC(NCc2cccc(C=NO)c2B(O)O)(OCC)C1 + hydrogen atom ([H]),101.4

## CCOC1(NN)CCSC1

bond,radicals formed,bond dissociation enthalpy (kcal/mol)
C-C,methyl radical ([CH3]) + [CH2]OC1(NN)CCSC1,87.5
C-O,ethyl radical ([CH2]C) + NNC1([O])CCSC1,85.8
C-O,CC[O] + NN[C]1CCSC1,85.6
C-N,CCO[C]1CCSC1 + [NH]N,69.8
N-N,CCOC1([NH])CCSC1 + amino radical ([NH2]),66.5
C-H,[CH2]COC1(NN)CCSC1 + hydrogen atom ([H]),102.5
C-H,C[CH]OC1(NN)CCSC1 + hydrogen atom ([H]),94.9
N-H,CCOC1([N]N)CCSC1 + hydrogen atom ([H]),80.6
N-H,CCOC1(N[NH])CCSC1 + hydrogen atom ([H]),81.8
C-H,CCOC1(NN)[CH]CSC1 + hydrogen atom ([H]),99.9
C-H,CCOC1(NN)C[CH]SC1 + hydrogen atom ([H]),92.3
C-H,CCOC1(NN)[CH]SCC1 + hydrogen atom ([H]),90.4